Geometry (calculated, isolated molecules, Å, at the energy minimum):

**CN[C@@H](O)[C@]1(Cl)CNC[C@@]1(C)NC(=O)Nc1cccnc1C(=O)O, C14H20ClN5O4**

Rotational constants (GHz): 0.404, 0.121, 0.103

44
C14H20ClN5O4
C 0.727 0.321 1.011
N 0.124 0.444 -0.204
H -0.040 -0.550 -3.621
O -1.521 0.551 -4.370
H -2.102 1.266 -4.087
N -1.606 -0.668 -2.297
H 0.972 2.894 -0.573
C -0.818 0.103 -3.225
C 0.494 -1.170 5.929
H -1.012 -0.635 1.632
N 1.711 2.785 -2.553
C -0.797 -1.232 4.030
O 1.836 0.755 1.273
H 2.356 0.101 -2.746
H 1.216 1.479 -4.172
N -0.636 -1.514 5.329
C 0.178 -0.582 3.252
H 2.565 -0.329 -1.044
C 1.519 -0.524 5.241
H 1.318 -1.131 -2.004
H 2.145 0.275 3.341
H -2.385 -0.099 -1.984
H -2.389 -2.263 5.205
H 0.583 -1.414 6.978
H -0.644 -0.177 -0.429
Cl -1.454 2.328 -1.860
H -2.725 -2.420 -2.130
H 2.545 2.115 -0.722
C -2.101 -1.919 -2.866
H 2.646 2.635 -2.897
O -2.899 -2.266 4.370
C 0.736 2.126 -3.433
H 0.126 2.845 -3.974
C -0.132 1.267 -2.515
C 1.577 2.236 -1.197
O -2.464 -1.512 2.329
C 0.848 0.896 -1.373
C 1.373 -0.225 3.900
H -2.673 -1.774 -3.784
H 2.429 -0.256 5.758
H -1.254 -2.568 -3.086
C -2.116 -1.672 3.480
N -0.087 -0.336 1.922
C 1.831 -0.185 -1.835

**CN[C@@H](O)[C@@]1(OC)CC[C@@H]1/C=N\c1ocnc1CCO, C13H21N3O4**

Rotational constants (GHz): 0.624, 0.215, 0.186

41
C13H21N3O4
C -1.732 -2.825 -0.835
C 2.144 3.854 -2.197
H 3.184 4.133 -2.345
C 0.758 1.407 0.279
C -0.439 2.277 1.830
H -0.734 -3.058 1.869
N 2.065 2.860 -1.134
C -1.722 -1.348 -2.362
H -2.770 -4.637 -0.752
N -1.929 -2.609 -2.196
H -1.034 -4.804 -0.591
H 0.109 3.249 -0.646
H 1.729 3.508 -3.147
H -1.782 -0.778 -3.273
N -1.102 -1.344 1.044
O 0.106 1.788 -2.021
C -1.404 -1.631 -0.256
O 1.513 0.312 -0.193
C 2.295 -0.402 0.747
C -0.808 -0.185 1.510
H 1.599 4.746 -1.891
H -0.800 2.107 2.842
C -2.032 -4.308 1.234
H -0.583 -0.180 2.576
H 1.697 3.018 1.520
H -0.822 3.229 1.474
O -0.838 -4.018 1.930
H 1.515 1.450 2.339
H 1.692 -0.809 1.559
C 1.083 2.125 1.602
H -2.294 -5.335 1.483
H -2.848 -3.663 1.576
C -0.693 1.134 0.817
H 2.744 -1.226 0.200
H -1.474 1.270 0.074
H 3.084 0.228 1.163
O -1.398 -0.670 -1.246
C 0.731 2.387 -0.895
H 2.651 2.063 -1.350
H 0.431 0.883 -2.061
C -1.889 -4.201 -0.277

**CN[C@@H](O)[C@]1(OC)CC[C@H]1/C=N/c1ocnc1CCO, C13H21N3O4**

Rotational constants (GHz): 0.647, 0.158, 0.145

41
C13H21N3O4
C -2.708 2.038 0.946
H 3.967 -2.497 0.872
C 1.586 -3.435 0.061
C -3.640 3.608 -0.756
H 1.439 -3.964 -0.879
H -3.939 4.334 1.006
H 0.080 0.497 -1.794
H -2.625 3.975 -0.941
H 3.973 -1.136 2.016
H 1.352 -1.781 -2.287
C 1.662 -1.912 -0.178
H -0.550 -3.912 0.651
H 3.782 -1.415 -2.441
O -1.196 1.431 2.448
C -1.734 1.130 1.210
C 0.137 -1.830 0.125
H 0.102 -0.511 1.893
H -3.194 1.510 -1.033
N -1.285 0.074 0.462
H 0.426 -3.095 1.890
C -1.884 2.516 2.847
H -4.594 1.848 -0.013
H 4.284 -0.864 0.284
H 2.411 -3.892 0.599
H 2.339 0.401 -0.750
H -4.184 3.641 -1.698
H -0.436 -1.903 -0.799
C 3.715 -1.446 1.007
O 3.348 -2.024 -1.838
N 2.174 0.005 -1.667
H 1.223 1.722 -2.361
O -4.332 4.460 0.134
C 1.033 0.652 -2.309
O 2.317 -1.221 0.870
H 0.941 0.282 -3.329
C -0.354 -0.680 0.919
C -3.579 2.169 -0.253
H -1.625 2.935 3.803
N -2.785 2.926 2.021
C 2.089 -1.428 -1.557
C 0.262 -3.210 0.820

**CN[C@@H](O)[C@@H]1[C@@H]2C[C@](N)(S(N)(=O)=O)CS[C@]12C, C9H19N3O3S2**

Rotational constants (GHz): 0.644, 0.259, 0.232

36
C9H19N3O3S2
S 2.829 -1.455 0.994
C -1.042 1.499 -3.965
H 1.204 0.481 -0.107
C -0.685 0.642 0.920
S -0.695 -1.563 -0.731
H 1.100 -2.048 3.162
O 3.142 -2.684 1.662
H -1.077 0.952 1.879
N -1.676 1.505 -2.651
H -2.268 0.690 -2.546
H -0.904 3.446 -1.496
H 1.483 -0.463 3.296
N 3.668 -0.270 1.781
C -1.420 1.145 -0.292
O -0.162 2.834 -1.468
H -0.484 2.424 -4.093
H 4.354 -0.680 2.400
H -0.451 -2.527 1.440
C -1.592 -0.291 0.146
C 0.799 0.369 0.895
H -3.332 0.107 1.334
H -3.616 -1.008 -0.011
H 0.134 0.884 -1.757
N 0.881 -1.121 2.816
H 1.319 1.079 1.539
C 1.099 -1.049 1.391
H -2.758 -1.561 1.431
H -1.808 1.453 -4.735
H 0.857 -2.972 0.348
H -2.281 1.771 -0.086
C 0.246 -2.141 0.697
H -0.351 0.660 -4.100
C -0.721 1.538 -1.565
H 4.084 0.379 1.127
C -2.902 -0.715 0.758
O 3.028 -1.308 -0.415

**CN[C@@H](O)[C@@H]1[C@H]2C[C@](N)(S(N)(=O)=O)CS[C@@]12C, C9H19N3O3S2**

Rotational constants (GHz): 0.809, 0.214, 0.201

36
C9H19N3O3S2
H -2.384 -1.852 -0.242
O -1.707 2.619 -1.670
H -4.319 2.341 -2.394
C -1.110 0.950 -0.163
H 1.107 -2.179 1.005
C 2.102 -0.269 1.309
H -1.356 -1.432 -1.614
S 3.362 -0.975 0.217
C -1.996 1.259 -1.333
H 2.134 1.433 -0.023
H 4.432 -1.846 1.951
N 2.851 0.209 2.464
C -4.303 1.291 -2.080
O 2.703 -1.589 -0.893
H -0.750 -2.523 -0.376
C 0.273 0.402 -0.367
H -3.617 1.530 -0.172
C -0.811 -0.469 0.234
N -3.371 1.004 -1.002
H -4.043 0.677 -2.943
H 0.550 0.141 -1.380
H 0.986 1.525 1.299
H -1.218 1.663 0.647
H 3.508 -2.999 1.133
H -2.084 2.808 -2.532
N 4.084 -2.173 1.059
H 2.195 0.497 3.181
S -0.553 -0.792 1.978
H -5.309 1.018 -1.771
H 3.396 1.023 2.203
H 1.485 -1.804 2.695
O 4.339 0.049 0.027
H -1.748 0.625 -2.189
C 1.142 -1.384 1.750
C 1.392 0.862 0.535
C -1.361 -1.636 -0.545

**CN[C@@H](O)[C@H]1[C@@H]2C[C@@](N)(S(N)(=O)=O)CS[C@]12C, C9H19N3O3S2**

Rotational constants (GHz): 0.712, 0.234, 0.217

36
C9H19N3O3S2
H -0.227 1.030 -3.639
H 0.823 1.150 -1.255
C -1.378 -0.439 2.154
H -1.518 0.123 3.076
N -0.900 1.384 -2.970
H 3.422 -1.386 2.626
C 1.692 -0.427 2.331
H 0.888 -0.471 -1.933
H 1.174 -1.360 2.540
H 3.629 0.841 0.744
C -2.076 1.016 -0.863
S -1.287 1.833 0.545
C 3.928 0.322 1.652
N 3.023 -0.789 1.914
C 0.284 -0.389 0.132
H -1.779 1.525 -3.453
H -2.715 1.747 -1.353
H 1.752 1.226 3.386
H -3.909 -1.126 -2.599
O -1.912 -2.013 -1.378
H -0.922 -1.397 2.400
N -3.152 -0.719 -3.130
H -3.196 -0.973 -4.106
O -0.856 -1.535 -3.587
H -2.356 -0.643 1.719
C 0.974 0.335 1.251
H 4.926 -0.076 1.483
S -1.685 -1.137 -2.489
H -2.704 0.220 -0.465
C 0.325 0.181 -1.264
H 1.443 1.273 0.976
H 0.254 -1.468 0.210
O 1.641 0.290 3.569
C -0.532 0.339 1.178
H 3.988 1.049 2.470
C -1.060 0.463 -1.875